Electron affinities of radicals (computed, gas phase, 298.15 K, ±3 kJ/mol):

radical	anion	electron affinity (kJ/mol)
N#C[C](CS)c1ccc(C(F)(F)F)cc1	N#C[C-](CS)c1ccc(C(F)(F)F)cc1	254.1
N#CC(C[S])c1ccc(C(F)(F)F)cc1	N#CC(C[S-])c1ccc(C(F)(F)F)cc1	279.3